## Conformers (computed, isolated molecules, atoms numbered as in the SMILES, hydrogens last, ±0.004 eV)

### CC[C@H]1CCC[C@H]([N+](=O)[O-])[C@H](CN)[C@@H](OC)C1

| conformer | shape | ΔE (eV) |
| --- | --- | --- |
| 1 | C1-C2-C3-C4 62°; C6-C7-N8-O9 -26°; C7-C11-C12-N13 -80°; C11-C12-N13-H34 157°; C11-C14-O15-C16 -157° | 0.000 |
| 2 | C1-C2-C3-C4 -64°; C6-C7-N8-O9 -32°; C7-C11-C12-N13 -61°; C11-C12-N13-H34 -161°; C11-C14-O15-C16 -151° | 0.031 |
| 3 | C1-C2-C3-C4 -64°; C6-C7-N8-O9 118°; C7-C11-C12-N13 161°; C11-C12-N13-H34 58°; C11-C14-O15-C16 -146°; hydrogen bond N13-H···O15 2.18 Å | 0.056 |
| 4 | C1-C2-C3-C4 173°; C6-C7-N8-O9 -55°; C7-C11-C12-N13 56°; C11-C12-N13-H34 54°; C11-C14-O15-C16 -148° | 0.075 |
| 5 | C1-C2-C3-C4 169°; C6-C7-N8-O9 -23°; C7-C11-C12-N13 -84°; C11-C12-N13-H34 -67°; C11-C14-O15-C16 -159° | 0.076 |

### CC[C@H]1CCC[C@@H]([N+](=O)[O-])[C@H](CN)[C@H](OC)C1

| conformer | shape | ΔE (eV) |
| --- | --- | --- |
| 1 | C1-C2-C3-C4 71°; C6-C7-N8-O9 -134°; C7-C11-C12-N13 -47°; C11-C12-N13-H34 -156°; C11-C14-O15-C16 147° | 0.000 |
| 2 | C1-C2-C3-C4 176°; C6-C7-N8-O9 91°; C7-C11-C12-N13 56°; C11-C12-N13-H34 -175°; C11-C14-O15-C16 84° | 0.027 |
| 3 | C1-C2-C3-C4 -61°; C6-C7-N8-O9 47°; C7-C11-C12-N13 -45°; C11-C12-N13-H34 -155°; C11-C14-O15-C16 84° | 0.033 |
| 4 | C1-C2-C3-C4 72°; C6-C7-N8-O9 52°; C7-C11-C12-N13 -44°; C11-C12-N13-H34 69°; C11-C14-O15-C16 82° | 0.083 |
| 5 | C1-C2-C3-C4 59°; C6-C7-N8-O9 -133°; C7-C11-C12-N13 176°; C11-C12-N13-H34 -54°; C11-C14-O15-C16 161° | 0.129 |

### COC(=O)c1cscc1S(=O)(=O)[C@H]1CCCCS1

| conformer | shape | ΔE (eV) |
| --- | --- | --- |
| 1 | C1-O2-C3-O4 0°; O2-C3-C5-C6 27°; C8-C9-S10-O11 -132°; C9-S10-C13-C14 169°; S10 on C13 axial | 0.000 |
| 2 | C1-O2-C3-O4 1°; O2-C3-C5-C6 -26°; C8-C9-S10-O11 0°; C9-S10-C13-C14 45°; S10 on C13 axial | 0.081 |
| 3 | C1-O2-C3-O4 -6°; O2-C3-C5-C6 151°; C8-C9-S10-O11 135°; C9-S10-C13-C14 50°; S10 on C13 axial | 0.122 |
| 4 | C1-O2-C3-O4 7°; O2-C3-C5-C6 -151°; C8-C9-S10-O11 -137°; C9-S10-C13-C14 176° | 0.218 |
| 5 | C1-O2-C3-O4 -8°; O2-C3-C5-C6 153°; C8-C9-S10-O11 5°; C9-S10-C13-C14 79°; S10 on C13 equatorial | 0.221 |

### C=C[C@H]1C[C@](C)(CNS(=O)(=O)[C@H]2CCNC2)O[C@@H]1S(C)(=O)=O

| conformer | shape | ΔE (eV) |
| --- | --- | --- |
| 1 | C1-C2-C3-C4 129°; C4-C5-C7-N8 -163°; C5-C7-N8-S9 -148°; C7-N8-S9-O10 47°; N8-S9-C12-C13 -177° | 0.000 |
| 2 | C1-C2-C3-C4 -136°; C4-C5-C7-N8 -48°; C5-C7-N8-S9 97°; C7-N8-S9-O10 -126°; N8-S9-C12-C13 -173°; hydrogen bond N8-H···O21 1.91 Å | 0.012 |
| 3 | C1-C2-C3-C4 -134°; C4-C5-C7-N8 -48°; C5-C7-N8-S9 97°; C7-N8-S9-O10 -126°; N8-S9-C12-C13 -174°; hydrogen bond N8-H···O21 1.92 Å | 0.021 |
| 4 | C1-C2-C3-C4 129°; C4-C5-C7-N8 -161°; C5-C7-N8-S9 -143°; C7-N8-S9-O10 171°; N8-S9-C12-C13 71°; hydrogen bond N8-H···O22 2.24 Å | 0.047 |
| 5 | C1-C2-C3-C4 122°; C4-C5-C7-N8 -171°; C5-C7-N8-S9 -176°; C7-N8-S9-O10 -130°; N8-S9-C12-C13 -173° | 0.176 |

### C=C[C@H]1C[C@](C)(CNS(=O)(=O)[C@@H]2CCNC2)O[C@@H]1S(C)(=O)=O

| conformer | shape | ΔE (eV) |
| --- | --- | --- |
| 1 | C1-C2-C3-C4 10°; C4-C5-C7-N8 -54°; C5-C7-N8-S9 -134°; C7-N8-S9-O10 82°; N8-S9-C12-C13 176°; hydrogen bond N8-H···O22 1.92 Å | 0.000 |
| 2 | C1-C2-C3-C4 127°; C4-C5-C7-N8 -49°; C5-C7-N8-S9 -169°; C7-N8-S9-O10 88°; N8-S9-C12-C13 174°; hydrogen bond N8-H···O22 1.99 Å | 0.023 |
| 3 | C1-C2-C3-C4 -102°; C4-C5-C7-N8 -165°; C5-C7-N8-S9 -158°; C7-N8-S9-O10 50°; N8-S9-C12-C13 -60° | 0.046 |
| 4 | C1-C2-C3-C4 127°; C4-C5-C7-N8 65°; C5-C7-N8-S9 126°; C7-N8-S9-O10 179°; N8-S9-C12-C13 174° | 0.073 |
| 5 | C1-C2-C3-C4 10°; C4-C5-C7-N8 55°; C5-C7-N8-S9 -160°; C7-N8-S9-O10 -167°; N8-S9-C12-C13 173° | 0.078 |

### C=C[C@H]1C[C@@](C)(CNS(=O)(=O)[C@H]2CCNC2)O[C@H]1S(C)(=O)=O

| conformer | shape | ΔE (eV) |
| --- | --- | --- |
| 1 | C1-C2-C3-C4 121°; C4-C5-C7-N8 170°; C5-C7-N8-S9 173°; C7-N8-S9-O10 -57°; N8-S9-C12-C13 57° | 0.000 |
| 2 | C1-C2-C3-C4 121°; C4-C5-C7-N8 -177°; C5-C7-N8-S9 -134°; C7-N8-S9-O10 170°; N8-S9-C12-C13 -61° | 0.051 |
| 3 | C1-C2-C3-C4 121°; C4-C5-C7-N8 172°; C5-C7-N8-S9 106°; C7-N8-S9-O10 -7°; N8-S9-C12-C13 -61° | 0.088 |
| 4 | C1-C2-C3-C4 127°; C4-C5-C7-N8 178°; C5-C7-N8-S9 -133°; C7-N8-S9-O10 -164°; N8-S9-C12-C13 66° | 0.163 |
| 5 | C1-C2-C3-C4 8°; C4-C5-C7-N8 173°; C5-C7-N8-S9 171°; C7-N8-S9-O10 20°; N8-S9-C12-C13 -173° | 0.166 |